Bonds broken and formed (computed, gas phase, 298.15 K, bond dissociation enthalpies in kJ/mol, ±3 kJ/mol)

CC(=O)Cc1nccc(-c2ccc(C#N)cc2)n1 + hydrogen peroxide, OO -> methanol, CO + N#Cc1ccc(-c2ccnc(CC(=O)O)n2)cc1
Broken: C-C in CC(=O)Cc1nccc(-c2ccc(C#N)cc2)n1 355, O-O in hydrogen peroxide, OO 210
Formed: C-O in methanol, CO 384, C-O in N#Cc1ccc(-c2ccnc(CC(=O)O)n2)cc1 456
ΔH = 565 - 840 = -275 kJ/mol

CC(=O)Nc1ccnc(-c2ccccc2)n1 + ammonia, N -> CC(=O)Nc1ccnc(N)n1 + benzene, c1ccccc1
Broken: C-C in CC(=O)Nc1ccnc(-c2ccccc2)n1 492, N-H in ammonia, N 449
Formed: C-N in CC(=O)Nc1ccnc(N)n1 465, C-H in benzene, c1ccccc1 471
ΔH = 941 - 936 = 5 kJ/mol

CC(=O)Nc1ccnc(C(C)=O)n1 + bromine, BrBr -> CC(=O)Br + CC(=O)Nc1ccnc(Br)n1
Broken: C-C in CC(=O)Nc1ccnc(C(C)=O)n1 384, Br-Br in bromine, BrBr 192
Formed: C-Br in CC(=O)Br 290, C-Br in CC(=O)Nc1ccnc(Br)n1 326
ΔH = 576 - 616 = -40 kJ/mol